Computed enthalpies of isomers (gas phase, 298.15 K):

C14H19N4O2PS (±0.014 eV)

isomer,ΔH relative to the lowest isomer listed (eV)
SC[P@@](COC[C@@H]1CCOc2ncccc2C1)n1ccnn1,0.031
SC[P@@](COC[C@H]1CCOc2ncccc2C1)n1ccnn1,0.000

C4H5ClO (±0.007 eV)

isomer,ΔH relative to the lowest isomer listed (eV)
O=CC/C=C/Cl,0.061
O=CC/C=C\Cl,0.000

C11H13ClN2O2 (±0.011 eV)

isomer,ΔH relative to the lowest isomer listed (eV)
N[C@@H](C(=O)NC[C@H]1CO1)c1ccc(Cl)cc1,0.051
N[C@@H](C(=O)NC[C@@H]1CO1)c1ccc(Cl)cc1,0.000

C6H8S2 (±0.016 eV)

isomer,ΔH relative to the lowest isomer listed (eV)
C#C[C@@H]1CCSCS1,1.653
CSCc1cccs1,0.093
CSc1ccc(C)s1,0.023
CSc1cscc1C,0.005
SCCc1cccs1,0.000

C6H9BO6 (±0.02 eV)

isomer,ΔH relative to the lowest isomer listed (eV)
COC(=O)CC(=O)/C=C(\O)B(O)O,0.209
CC(=O)OCC(=O)C(=O)CB(O)O,0.099
C=C[C@@H](OC(=O)CC(=O)O)B(O)O,0.000

C4H4N2OS (±0.016 eV)

isomer,ΔH relative to the lowest isomer listed (eV)
O/N=C\c1ccns1,2.377
O/N=C/c1ccsn1,2.347
CC(=O)c1nncs1,1.346
Oc1cnc(S)cn1,0.724
Oc1ncc(S)cn1,0.520
NC(=O)c1cscn1,0.000

C5H8O2S2 (±0.008 eV)

isomer,ΔH relative to the lowest isomer listed (eV)
C[S@@](=O)C1=C[C@H]1[S@@](C)=O,0.171
C[S@](=O)C1=C[C@@H]1[S@@](C)=O,0.110
C[S@](=O)C1=C[C@H]1[S@@](C)=O,0.104
C[S@@](=O)C1=C[C@@H]1[S@@](C)=O,0.000

C8H11FN4O5 (±0.03 eV)

isomer,ΔH relative to the lowest isomer listed (eV)
CC[C@]1([N+](=O)[O-])[C@@H]([C@@H](O)c2nnno2)OC[C@@H]1F,3.842
CCOC(=O)[C@@H](O)Cc1nnnn1[C@](O)(F)C=O,0.000